Bond dissociation enthalpies (calculated, gas phase, 298.15 K, ±0.5 kcal/mol)

C=CC(N=C=O)C(F)(F)F

bond: radicals formed | bond dissociation enthalpy (kcal/mol)
C-N: C=C[CH]C(F)(F)F + [N]=C=O | 75.6
C-C: C=C[CH]N=C=O + F[C](F)F | 77.5
C-H: C=C[C](N=C=O)C(F)(F)F + [H] (hydrogen atom) | 80.7
C-C: [CH]=C (vinyl radical) + O=C=N[CH]C(F)(F)F | 94.8
C-H: C=[C]C(N=C=O)C(F)(F)F + [H] (hydrogen atom) | 110.5
C-H: [CH]=CC(N=C=O)C(F)(F)F + [H] (hydrogen atom) | 112.3
C-F: C=CC(N=C=O)[C](F)F + [F] (fluorine atom) | 127.4

CC(C)(C)C1CCC(F)C1

C-C: C[C](C)C (tert-butyl radical) + FC1C[CH]CC1 | 82.5
C-C: [CH3] (methyl radical) + C[C](C)C1CCC(F)C1 | 86.6
C-H: CC(C)(C)[C]1CCC(F)C1 + [H] (hydrogen atom) | 94.7
C-H: CC(C)(C)C1[CH]CC(F)C1 + [H] (hydrogen atom) | 96.6
C-H: CC(C)(C)C1[CH]C(F)CC1 + [H] (hydrogen atom) | 97.2
C-H: CC(C)(C)C1C[CH]C(F)C1 + [H] (hydrogen atom) | 97.6
C-H: CC(C)(C)C1CC[C](F)C1 + [H] (hydrogen atom) | 98.8
C-H: [CH2]C(C)(C)C1CCC(F)C1 + [H] (hydrogen atom) | 101.3
C-F: CC(C)(C)C1C[CH]CC1 + [F] (fluorine atom) | 113.2

O=[N+]([O-])c1cc(C(F)F)[nH]n1

C-N: O=[N+][O-] + FC(F)c1c[c]n[nH]1 | 73.2
C-H: O=[N+]([O-])c1cc([C](F)F)[nH]n1 + [H] (hydrogen atom) | 96.1
C-F: O=[N+]([O-])c1cc([CH]F)[nH]n1 + [F] (fluorine atom) | 107.2
C-C: O=[N+]([O-])c1c[c][nH]n1 + F[CH]F | 110.7
N-H: O=[N+]([O-])C1=N[N]C(C(F)F)=C1 + [H] (hydrogen atom) | 112.9
C-H: O=[N+]([O-])c1[c]c(C(F)F)[nH]n1 + [H] (hydrogen atom) | 123.5

NS(=O)(=O)C1CCCC2SCOCC2CC1

C-S: N[S](=O)=O + [CH]1CCCC2SCOCC2CC1 | 72.7
N-S: [NH2] (amino radical) + O=[S](=O)C1CCCC2SCOCC2CC1 | 77.3
C-H: NS(=O)(=O)C1CCC[C]2SCOCC2CC1 + [H] (hydrogen atom) | 89.6
C-H: NS(=O)(=O)C1CCCC2S[CH]OCC2CC1 + [H] (hydrogen atom) | 92.4
C-H: NS(=O)(=O)C1[CH]CC2COCSC2CCC1 + [H] (hydrogen atom) | 94.1
C-H: NS(=O)(=O)C1CC[CH]C2SCOCC2CC1 + [H] (hydrogen atom) | 95.0
C-H: NS(=O)(=O)[C]1CCCC2SCOCC2CC1 + [H] (hydrogen atom) | 95.3
C-H: NS(=O)(=O)C1C[CH]C2COCSC2CCC1 + [H] (hydrogen atom) | 95.5
C-H: NS(=O)(=O)C1C[CH]CC2SCOCC2CC1 + [H] (hydrogen atom) | 95.7
C-H: NS(=O)(=O)C1CCCC2SCOC[C]2CC1 + [H] (hydrogen atom) | 95.8
C-H: NS(=O)(=O)C1CCCC2SCO[CH]C2CC1 + [H] (hydrogen atom) | 96.9
C-H: NS(=O)(=O)C1[CH]CCC2SCOCC2CC1 + [H] (hydrogen atom) | 99.5
N-H: [NH]S(=O)(=O)C1CCCC2SCOCC2CC1 + [H] (hydrogen atom) | 105.8

CS(=O)(=O)C1CCC(=O)C(Br)C1

C-Br: CS(=O)(=O)C1C[CH]C(=O)CC1 + [Br] (bromine atom) | 61.3
C-S: C[S](=O)=O + O=C1CC[CH]CC1Br | 71.1
C-S: [CH3] (methyl radical) + O=C1CCC([S](=O)=O)CC1Br | 71.9
C-H: CS(=O)(=O)C1CCC(=O)[C](Br)C1 + [H] (hydrogen atom) | 89.7
C-H: CS(=O)(=O)C1C[CH]C(=O)C(Br)C1 + [H] (hydrogen atom) | 92.1
C-H: CS(=O)(=O)C1[CH]C(Br)C(=O)CC1 + [H] (hydrogen atom) | 95.5
C-H: CS(=O)(=O)[C]1CCC(=O)C(Br)C1 + [H] (hydrogen atom) | 97.7
C-H: CS(=O)(=O)C1[CH]CC(=O)C(Br)C1 + [H] (hydrogen atom) | 98.7
C-H: [CH2]S(=O)(=O)C1CCC(=O)C(Br)C1 + [H] (hydrogen atom) | 104.1

CS(=O)(=O)CC(=O)NC[N+](=O)[O-]

C-N: [CH2]NC(=O)CS(C)(=O)=O + O=[N+][O-] | 56.2
C-S: C[S](=O)=O + [CH2]C(=O)NC[N+](=O)[O-] | 70.1
C-S: [CH3] (methyl radical) + O=C(C[S](=O)=O)NC[N+](=O)[O-] | 76.5
C-H: CS(=O)(=O)CC(=O)N[CH][N+](=O)[O-] + [H] (hydrogen atom) | 93.5
C-C: [CH2]S(C)(=O)=O + O=[C]NC[N+](=O)[O-] | 95.1
C-H: CS(=O)(=O)[CH]C(=O)NC[N+](=O)[O-] + [H] (hydrogen atom) | 100.5
C-N: CS(=O)(=O)CC([NH])=O + [CH2][N+](=O)[O-] | 100.8
C-N: CS(=O)(=O)C[C]=O + [NH]C[N+](=O)[O-] | 102.1
C-H: [CH2]S(=O)(=O)CC(=O)NC[N+](=O)[O-] + [H] (hydrogen atom) | 105.1
N-H: CS(=O)(=O)CC(=O)[N]C[N+](=O)[O-] + [H] (hydrogen atom) | 115.5